Computed bond dissociation enthalpies (isolated molecules, 298.15 K, ±2 kJ/mol)

**O=C1CC(=O)N(CCO)C(=O)N1**

bond	radicals formed	bond dissociation enthalpy (kJ/mol)
N-H	O=C1CC(=O)N(CCO)C(=O)[N]1 + [H]	500.1
C-N	O=C1CC(=O)NC(=O)[N]1 + [CH2]CO	451.5
O-H	[O]CCN1C(=O)CC(=O)NC1=O + [H]	446.4
C-H	O=C1CC(=O)N([CH]CO)C(=O)N1 + [H]	419.0
C-O	[CH2]CN1C(=O)CC(=O)NC1=O + [OH]	403.2
C-H	O=C1CC(=O)N(C[CH]O)C(=O)N1 + [H]	391.1
C-H	O=C1[CH]C(=O)N(CCO)C(=O)N1 + [H]	383.0
C-C	[CH2]N1C(=O)CC(=O)NC1=O + [CH2]O	356.5

**CC#CCC(=O)CB(O)O**

bond	radicals formed	bond dissociation enthalpy (kJ/mol)
B-O	CC#CCC(=O)C[B]O + [OH]	639.0
C-C	[CH3] + [C]#CCC(=O)CB(O)O	529.0
O-H	CC#CCC(=O)CB([O])O + [H]	500.3
C-C	[C]#CC + [CH2]C(=O)CB(O)O	491.6
C-B	[CH2]C(=O)CC#CC + O[B]O	428.7
C-H	CC#CCC(=O)[CH]B(O)O + [H]	384.3
C-H	[CH2]C#CCC(=O)CB(O)O + [H]	382.2
C-C	CC#CC[C]=O + [CH2]B(O)O	357.3
C-H	CC#C[CH]C(=O)CB(O)O + [H]	344.4
C-C	[CH2]C#CC + O=[C]CB(O)O	305.1

**CC#CC=C[N+](=O)[O-]**

bond	radicals formed	bond dissociation enthalpy (kJ/mol)
C-C	[C]#CC + [CH]=C[N+](=O)[O-]	587.5
C-C	[CH3] + [C]#CC=C[N+](=O)[O-]	536.0
C-H	CC#CC=[C][N+](=O)[O-] + [H]	494.5
C-H	CC#C[C]=C[N+](=O)[O-] + [H]	426.6
C-H	[CH2]C#CC=C[N+](=O)[O-] + [H]	367.0
C-N	[CH]=CC#CC + O=[N+][O-]	305.9

**CC(=O)OCC(O)C(O)c1ccc(C#N)cc1**

bond	radicals formed	bond dissociation enthalpy (kJ/mol)
C-C	CC(=O)OCC(O)C(O)c1cc[c]cc1 + [C]#N	560.3
C-H	CC(=O)OCC(O)C(O)c1c[c]c(C#N)cc1 + [H]	477.8
C-H	CC(=O)OCC(O)C(O)c1[c]cc(C#N)cc1 + [H]	469.1
O-H	CC(=O)OCC(O)C([O])c1ccc(C#N)cc1 + [H]	457.8
O-H	CC(=O)OCC([O])C(O)c1ccc(C#N)cc1 + [H]	457.3
C-O	C[C]=O + N#Cc1ccc(C(O)C(O)C[O])cc1	418.1
C-C	CC(=O)OCC(O)[CH]O + N#Cc1cc[c]cc1	418.0
C-H	CC(=O)O[CH]C(O)C(O)c1ccc(C#N)cc1 + [H]	417.4
C-H	[CH2]C(=O)OCC(O)C(O)c1ccc(C#N)cc1 + [H]	415.3
C-O	CC(=O)OC[CH]C(O)c1ccc(C#N)cc1 + [OH]	404.6
C-C	[CH3] + N#Cc1ccc(C(O)C(O)CO[C]=O)cc1	402.5
C-H	CC(=O)OC[C](O)C(O)c1ccc(C#N)cc1 + [H]	388.1
C-O	CC([O])=O + [CH2]C(O)C(O)c1ccc(C#N)cc1	380.3
C-C	[CH2]OC(C)=O + N#Cc1ccc(C(O)[CH]O)cc1	372.5
C-O	CC(=O)OCC(O)[CH]c1ccc(C#N)cc1 + [OH]	361.2
C-H	CC(=O)OCC(O)[C](O)c1ccc(C#N)cc1 + [H]	353.6
C-C	CC(=O)OC[CH]O + N#Cc1ccc([CH]O)cc1	287.5

**O=C=CC=CCC(=O)O**

bond	radicals formed	bond dissociation enthalpy (kJ/mol)
C-H	O=C=CC=[C]CC(=O)O + [H]	464.8
O-H	[O]C(=O)CC=CC=C=O + [H]	458.0
C-O	O=[C]CC=CC=C=O + [OH]	456.2
C-C	[CH]=C=O + [CH]=CCC(=O)O	449.0
C-H	O=C=C[C]=CCC(=O)O + [H]	445.4
C-C	[CH]=CC=C=O + [CH2]C(=O)O	408.9
C-H	O=C=[C]C=CCC(=O)O + [H]	397.2
C-H	O=C=CC=C[CH]C(=O)O + [H]	324.6
C-C	[CH2]C=CC=C=O + O=[C]O	308.9

**C=CCC(=O)Cc1cccs1**

bond	radicals formed	bond dissociation enthalpy (kJ/mol)
C-H	C=CCC(=O)Cc1cc[c]s1 + [H]	492.7
C-H	C=CCC(=O)Cc1[c]ccs1 + [H]	483.8
C-H	C=CCC(=O)Cc1c[c]cs1 + [H]	482.9
C-H	[CH]=CCC(=O)Cc1cccs1 + [H]	466.6
C-H	C=[C]CC(=O)Cc1cccs1 + [H]	454.1
C-C	[CH2]C(=O)CC=C + [c]1cccs1	426.1
C-C	[CH]=C + [CH2]C(=O)Cc1cccs1	394.8
C-H	C=C[CH]C(=O)Cc1cccs1 + [H]	337.6
C-H	C=CCC(=O)[CH]c1cccs1 + [H]	334.7
C-C	[CH2]C=C + O=[C]Cc1cccs1	291.7
C-C	C=CC[C]=O + [CH2]c1cccs1	287.1

**CN(C)C=COCc1ccc(C(F)(F)F)cc1**

bond	radicals formed	bond dissociation enthalpy (kJ/mol)
C-F	CN(C)C=COCc1ccc([C](F)F)cc1 + [F]	499.4
C-H	CN(C)C=COCc1c[c]c(C(F)(F)F)cc1 + [H]	476.4
C-H	CN(C)C=COCc1[c]cc(C(F)(F)F)cc1 + [H]	473.2
C-C	CN(C)C=COCc1cc[c]cc1 + F[C](F)F	464.2
C-H	CN(C)C=[C]OCc1ccc(C(F)(F)F)cc1 + [H]	450.2
C-H	CN(C)[C]=COCc1ccc(C(F)(F)F)cc1 + [H]	433.5
C-C	[CH2]OC=CN(C)C + FC(F)(F)c1cc[c]cc1	420.0
C-O	[CH]=CN(C)C + [O]Cc1ccc(C(F)(F)F)cc1	404.5
C-N	C[N]C + [CH]=COCc1ccc(C(F)(F)F)cc1	385.0
C-H	[CH2]N(C)C=COCc1ccc(C(F)(F)F)cc1 + [H]	383.0
C-H	CN(C)C=CO[CH]c1ccc(C(F)(F)F)cc1 + [H]	347.3
C-N	[CH3] + C[N]C=COCc1ccc(C(F)(F)F)cc1	263.7
C-O	CN(C)C=C[O] + [CH2]c1ccc(C(F)(F)F)cc1	149.1

**CC(=O)CNc1cccc(S)c1**

bond	radicals formed	bond dissociation enthalpy (kJ/mol)
C-H	CC(=O)CNc1cc[c]c(S)c1 + [H]	477.0
C-H	CC(=O)CNc1[c]ccc(S)c1 + [H]	475.0
C-H	CC(=O)CNc1[c]c(S)ccc1 + [H]	474.3
C-H	CC(=O)CNc1c[c]cc(S)c1 + [H]	470.1
C-N	CC(=O)C[NH] + Sc1c[c]ccc1	425.7
C-H	[CH2]C(=O)CNc1cccc(S)c1 + [H]	402.5
N-H	CC(=O)C[N]c1cccc(S)c1 + [H]	380.5
C-S	CC(=O)CNc1c[c]ccc1 + [SH]	367.6
C-C	[CH3] + O=[C]CNc1cccc(S)c1	365.6
S-H	CC(=O)CNc1cccc([S])c1 + [H]	334.4
C-H	CC(=O)[CH]Nc1cccc(S)c1 + [H]	318.9
C-C	C[C]=O + [CH2]Nc1cccc(S)c1	317.9
C-N	[CH2]C(C)=O + [NH]c1cccc(S)c1	289.6